**Enthalpies of homolysis of N=CCN (calculated, isolated molecules, 298.15 K, machine-learned potential, ±0.4 kcal/mol)**

bond: radicals formed; enthalpy of homolysis (kcal/mol)
- N-H: [NH]CC=N + [H] (hydrogen atom); 100.2
- C-H: N=[C]CN + [H] (hydrogen atom); 95.7
- N-H: [N]=CCN + [H] (hydrogen atom); 90.4
- C-C: [CH]=N + [CH2]N; 82.6
- C-N: [CH2]C=N + [NH2] (amino radical); 76.0
- C-H: N=C[CH]N + [H] (hydrogen atom); 75.6